# Geometry of CC(=O)N/C=C\C=N/c1ccc(C)cc1, C12H14N2O, computed (isolated molecules, Å, at the energy minimum)

Rotational constants (GHz): 0.707, 0.570, 0.376

29
CC(=O)N/C=C\C=N/c1ccc(C)cc1 C12H14N2O
H -0.0077 -2.4894 2.9820
H -1.9622 -0.9528 1.0224
C -0.9456 1.9672 -1.5500
N 1.9309 0.5028 -2.0969
C 0.9985 -1.8742 0.5645
H 1.3106 0.9202 2.4296
C 1.5976 0.0129 -0.8232
O -3.3492 1.3753 -0.3351
H -0.6115 -0.0125 -1.0453
C 1.3414 1.5181 -2.6109
C 0.6855 -1.6530 3.0581
H -2.3606 -1.6275 -0.5533
C 1.6057 0.8216 0.3154
N -1.2956 0.7278 -1.0696
C -2.5002 0.5155 -0.4218
H 0.7666 -2.9282 0.6517
C 1.3166 -1.3480 -0.6826
H 0.2113 3.3390 -2.5450
C -2.6362 -0.8616 0.1704
H -1.7236 2.7013 -1.3975
H -3.6598 -1.0069 0.4968
H 0.2482 -0.9051 3.7173
H 1.3457 -1.9792 -1.5605
H 1.5949 -2.0216 3.5345
C 0.9873 -1.0725 1.7052
H 1.8401 1.8724 0.2176
H 1.7749 1.8597 -3.5489
C 1.3050 0.2789 1.5573
C 0.1914 2.3198 -2.1822